## Geometry of COC(=O)[C@@H]1CC[C@H]2CCOC[C@]2(N)C1, C11H19NO3 (computed, gas phase, Å, at the energy minimum)

34
COC(=O)[C@@H]1CC[C@H]2CCOC[C@]2(N)C1 C11H19NO3
C 0.0018 -1.0639 0.4517
H 0.8520 2.3662 -1.2493
C 0.2367 1.5355 -0.8967
H -0.0917 -4.3066 -3.2948
C 0.3052 -2.2133 -1.7444
H -2.3737 -0.4307 1.0180
C 0.1566 2.4318 2.8721
C 0.3047 -3.4047 -3.7538
H 1.2130 2.2623 3.1179
H 1.0471 -1.2669 0.6948
H -0.7688 -0.6863 3.0910
H -1.1929 -0.7893 -1.3202
H 1.7209 0.0630 -1.4136
H -2.2377 1.0902 1.5520
H -1.0162 2.9615 1.1458
H -0.5754 -1.9149 0.8245
O -0.1144 -2.2489 -3.0220
O -0.6054 1.3133 3.3045
H 0.8769 -0.0533 2.8462
H 0.5194 0.3277 -2.6736
H 1.3894 -3.4666 -3.7774
H 0.6585 3.4940 1.0750
N -1.8691 0.4363 0.8711
H 1.4254 1.1720 0.8358
C -0.4446 0.2145 1.1485
C 0.0103 2.6683 1.3776
H -0.1995 3.2804 3.4519
H -0.8020 1.7652 -1.1401
C 0.6569 0.2471 -1.5957
C -0.1892 0.1264 2.6523
C 0.3749 1.4024 0.6121
O 0.9702 -3.0873 -1.2464
H -0.0945 -3.2766 -4.7533
C -0.1448 -0.9485 -1.0612

Rotational constants (GHz): 1.560, 0.313, 0.288